# Calculated reaction thermochemistry (gas phase, 298.15 K, from a machine-learned potential, ±2 kJ/mol)

reaction,type,heat of reaction (kJ/mol),ΔG (kJ/mol)
CC(C)(F)CCO = CC(C)(F)CC=O + [H][H],loss of hydrogen from the alcohol,73.3,36.5
CC(C)(F)CCO = C=CC(C)(C)F + O,loss of water,41.2,-6.5
CC(C)(F)CCO + ClCl = CC(C)(F)C(Cl)CO + Cl,chlorination of a saturated carbon,-122.3,-119.2
CC(C)(F)CCO + ClCl = CC(C)(F)CC(O)Cl + Cl,chlorination of a saturated carbon,-138.7,-137.2
CC(C)(F)CCO + C = CCC(C)(C)F + CO,exchange of groups with methane,25.1,15.2
CC(C)(F)CCO + C = CC(C)F + CCCO,exchange of groups with methane,30.9,19.0